Proton affinities (calculated, isolated molecules, 298.15 K, machine-learned potential, ±2 kJ/mol)

**COC(=O)COC(=O)C(O)c1ccccc1**

| ion formed | atom | proton affinity (kJ/mol) |
| --- | --- | --- |
| COC(=O)COC(=[OH+])C(O)c1ccccc1 | O | 859.5 |
| COC(=O)COC(=O)C([OH2+])c1ccccc1 | O | 852.4 |
| COC(=[OH+])COC(=O)C(O)c1ccccc1 | O | 849.4 |
| COC(=O)C[OH+]C(=O)C(O)c1ccccc1 | O | 795.4 |

**COC(O)C(=O)OCBr**

| ion formed | atom | proton affinity (kJ/mol) |
| --- | --- | --- |
| COC(O)C(=[OH+])OCBr | O | 812.6 |
| C[OH+]C(O)C(=O)OCBr | O | 793.3 |
| COC([OH2+])C(=O)OCBr | O | 783.6 |
| COC(O)C(=O)[OH+]CBr | O | 737.5 |

**COC(O)C(=O)OCC#N**

| ion formed | atom | proton affinity (kJ/mol) |
| --- | --- | --- |
| COC(O)C(=[OH+])OCC#N | O | 790.3 |
| C[OH+]C(O)C(=O)OCC#N | O | 777.6 |
| COC(O)C(=O)OCC#[NH+] | N | 773.8 |
| COC([OH2+])C(=O)OCC#N | O | 766.1 |
| COC(O)C(=O)[OH+]CC#N | O | 709.1 |

**COC(O)C(=O)OCC(C)=O**

| ion formed | atom | proton affinity (kJ/mol) |
| --- | --- | --- |
| C[OH+]C(O)C(=O)OCC(C)=O | O | 858.3 |
| COC(O)C(=O)OCC(C)=[OH+] | O | 855.6 |
| COC(O)C(=[OH+])OCC(C)=O | O | 845.3 |
| COC(O)C(=O)[OH+]CC(C)=O | O | 786.7 |